Conformers (calculated, isolated molecules, atoms numbered as in the SMILES, hydrogens last, machine-learned potential, ±0.004 eV)

**C[C@@H](NN)OC(=O)c1nnn(C#N)n1**

conformer: shape, ΔE (eV)
1: C1-C2-N3-N4 -178°; C2-N3-N4-H20 154°; C1-C2-O5-C6 85°; C2-O5-C6-O7 -4°; O5-C6-C8-N9 177°, 0.000
2: C1-C2-N3-N4 177°; C2-N3-N4-H20 83°; C1-C2-O5-C6 83°; C2-O5-C6-O7 -1°; O5-C6-C8-N9 -2°, 0.010
3: C1-C2-N3-N4 63°; C2-N3-N4-H20 31°; C1-C2-O5-C6 164°; C2-O5-C6-O7 -2°; O5-C6-C8-N9 -8°, 0.011
4: C1-C2-N3-N4 59°; C2-N3-N4-H20 -156°; C1-C2-O5-C6 82°; C2-O5-C6-O7 -1°; O5-C6-C8-N9 -3°, 0.038
5: C1-C2-N3-N4 59°; C2-N3-N4-H20 -155°; C1-C2-O5-C6 82°; C2-O5-C6-O7 -1°; O5-C6-C8-N9 178°, 0.044

**C[C@@H](NN)O[C@H](N)C(=O)Nc1cnncn1**

1: C1-C2-N3-N4 174°; C2-N3-N4-H22 -103°; C1-C2-O5-C6 96°; C2-O5-C6-N7 -97°; O5-C6-N7-H25 -69°, 0.000
2: C1-C2-N3-N4 62°; C2-N3-N4-H22 -158°; C1-C2-O5-C6 117°; C2-O5-C6-N7 -157°; O5-C6-N7-H25 -49°; hydrogen bond N3-H···O9 2.24 Å, 0.061
3: C1-C2-N3-N4 -153°; C2-N3-N4-H22 -152°; C1-C2-O5-C6 162°; C2-O5-C6-N7 -119°; O5-C6-N7-H25 -168°, 0.102
4: C1-C2-N3-N4 -63°; C2-N3-N4-H22 -152°; C1-C2-O5-C6 -179°; C2-O5-C6-N7 -127°; O5-C6-N7-H25 -46°, 0.117
5: C1-C2-N3-N4 -78°; C2-N3-N4-H22 32°; C1-C2-O5-C6 172°; C2-O5-C6-N7 -155°; O5-C6-N7-H25 -60°, 0.188

**C[C@@H](NN)Oc1cnc2c(CN)cc(NN)cc2c1**

1: C1-C2-N3-N4 -176°; C2-N3-N4-H25 -81°; C1-C2-O5-C6 83°; C2-O5-C6-C7 177°; C9-C10-C11-N12 68°, 0.000
2: C1-C2-N3-N4 67°; C2-N3-N4-H25 32°; C1-C2-O5-C6 76°; C2-O5-C6-C7 -176°; C9-C10-C11-N12 -68°, 0.040
3: C1-C2-N3-N4 177°; C2-N3-N4-H25 86°; C1-C2-O5-C6 84°; C2-O5-C6-C7 174°; C9-C10-C11-N12 -174°, 0.095
4: C1-C2-N3-N4 -179°; C2-N3-N4-H25 -82°; C1-C2-O5-C6 130°; C2-O5-C6-C7 -153°; C9-C10-C11-N12 -68°, 0.112
5: C1-C2-N3-N4 -167°; C2-N3-N4-H25 35°; C1-C2-O5-C6 80°; C2-O5-C6-C7 67°; C9-C10-C11-N12 -66°, 0.209

**C[C@@H](NNC#Cn1ncnn1)c1cncc2occc12**

1: C1-C2-N3-N4 -172°; C2-N3-N4-C5 47°; C1-C2-C12-C13 -62°, 0.000
2: C1-C2-N3-N4 -175°; C2-N3-N4-C5 46°; C1-C2-C12-C13 109°, 0.001
3: C1-C2-N3-N4 -172°; C2-N3-N4-C5 77°; C1-C2-C12-C13 108°, 0.045
4: C1-C2-N3-N4 74°; C2-N3-N4-C5 92°; C1-C2-C12-C13 -15°, 0.075

**C[C@@H](NNC(=O)N[C@@]12CCO[C@@H]1N2)C(=O)N1NCC[C@]1(Cl)C(F)F**

1: C1-C2-N3-N4 83°; C2-N3-N4-C5 109°; N3-N4-C5-O6 -2°; N4-C5-N7-C8 13°; C5-N7-C8-C9 -103°; hydrogen bond N17-H···O6 1.98 Å, 0.000
2: C1-C2-N3-N4 161°; C2-N3-N4-C5 51°; N3-N4-C5-O6 9°; N4-C5-N7-C8 -179°; C5-N7-C8-C9 65°; hydrogen bond N17-H···O6 2.17 Å, 0.214
3: C1-C2-N3-N4 -174°; C2-N3-N4-C5 100°; N3-N4-C5-O6 -11°; N4-C5-N7-C8 -170°; C5-N7-C8-C9 -67°, 0.325
4: C1-C2-N3-N4 61°; C2-N3-N4-C5 -100°; N3-N4-C5-O6 -9°; N4-C5-N7-C8 -174°; C5-N7-C8-C9 -172°; hydrogen bond N4-H···O15 2.10 Å, 0.347
5: C1-C2-N3-N4 56°; C2-N3-N4-C5 89°; N3-N4-C5-O6 -10°; N4-C5-N7-C8 -178°; C5-N7-C8-C9 -169°, 0.465

**C[C@@H](NNc1nnc(NO)[nH]1)c1cncnn1**

1: C1-C2-N3-N4 180°; C2-N3-N4-C5 150°; N3-N4-C5-N6 151°; N7-C8-N9-O10 126°; C8-N9-O10-H25 134°, 0.000
2: C1-C2-N3-N4 -167°; C2-N3-N4-C5 86°; N3-N4-C5-N6 -1°; N7-C8-N9-O10 133°; C8-N9-O10-H25 135°, 0.027
3: C1-C2-N3-N4 73°; C2-N3-N4-C5 127°; N3-N4-C5-N6 132°; N7-C8-N9-O10 126°; C8-N9-O10-H25 127°; hydrogen bond N11-H···N17 2.04 Å, 0.054